Distorted molecules: calculated positions (Å), relaxed positions (Å), forces (eV/Å, ±0.009) and work on the way back, half of force times distance (eV); atoms in the order of the SMILES, hydrogens last

NCc1ccnc(C2CCC2)n1

25
positions, relaxed positions, forces, work
N -1.78 1.34 3.22 -1.77 1.32 3.21 0.72 -0.50 -0.51 0.01
C -2.56 0.94 2.01 -2.57 0.94 2.05 -0.62 0.00 2.13 0.05
C -1.82 0.08 1.06 -1.85 0.10 1.03 -0.71 -0.38 -1.18 0.02
C -2.37 -1.10 0.52 -2.35 -1.09 0.54 0.22 0.54 0.82 0.01
C -1.57 -1.74 -0.42 -1.58 -1.76 -0.40 -2.10 -1.69 0.26 0.03
N -0.42 -1.32 -0.81 -0.41 -1.30 -0.82 2.32 1.33 -0.43 0.03
C 0.02 -0.14 -0.28 0.00 -0.15 -0.29 -1.88 -0.48 0.36 0.02
C 1.28 0.39 -0.74 1.32 0.38 -0.74 2.55 0.37 -0.88 0.05
C 1.62 0.47 -2.25 1.60 0.48 -2.27 -0.99 1.00 -0.93 0.02
C 3.07 0.04 -1.99 3.05 0.05 -1.99 -0.53 -2.27 -0.88 -0.01
C 2.55 -0.55 -0.67 2.56 -0.55 -0.66 -0.28 -0.02 0.89 0.00
N -0.67 0.58 0.61 -0.66 0.57 0.62 0.49 -0.41 0.01 0.00
H -0.89 1.72 2.88 -0.92 1.75 2.87 -0.48 -0.03 0.16 0.01
H -1.48 0.49 3.73 -1.49 0.49 3.72 -0.46 0.59 -0.47 0.00
H -3.46 0.44 2.40 -3.46 0.41 2.40 0.27 -0.17 -0.28 0.00
H -2.95 1.83 1.55 -2.92 1.85 1.56 0.32 0.27 -0.31 0.01
H -3.33 -1.50 0.86 -3.30 -1.49 0.87 0.57 0.23 -0.27 0.01
H -1.90 -2.69 -0.85 -1.91 -2.70 -0.83 0.07 0.47 0.17 0.00
H 1.51 1.36 -0.28 1.52 1.33 -0.25 -0.24 -0.38 0.13 0.01
H 1.46 1.48 -2.72 1.42 1.45 -2.74 0.07 -1.00 0.31 0.01
H 1.04 -0.30 -2.78 1.05 -0.29 -2.79 0.28 0.26 0.03 0.00
H 3.69 0.86 -1.83 3.70 0.91 -1.82 1.03 1.41 0.30 0.04
H 3.57 -0.66 -2.72 3.53 -0.62 -2.70 -0.71 0.84 0.85 0.04
H 2.22 -1.59 -0.79 2.25 -1.59 -0.79 0.04 0.05 -0.08 0.00
H 3.15 -0.47 0.24 3.19 -0.46 0.22 0.06 -0.02 -0.19 0.00

Sum of the work: 0.38 eV. Energy above the relaxed shape: 0.39 eV

CC(=O)C/C=C/c1cccc(CO)c1

28
positions, relaxed positions, forces, work
C 2.52 -3.37 -1.10 2.45 -3.36 -1.15 -3.48 0.51 -3.67 0.22
C 1.28 -3.97 -0.40 1.28 -3.91 -0.38 1.16 2.92 1.29 0.10
O 0.58 -4.88 -0.75 0.66 -4.88 -0.75 0.11 -0.47 -0.46 0.00
C 0.92 -3.09 0.85 0.88 -3.14 0.87 -2.84 -2.85 0.11 0.13
C -0.04 -2.00 0.46 -0.05 -2.03 0.49 -0.59 -2.36 -0.06 0.04
C 0.27 -0.76 0.65 0.25 -0.73 0.60 -1.16 3.90 -1.11 0.10
C -0.60 0.45 0.22 -0.59 0.40 0.22 1.45 -3.90 1.06 0.10
C -1.88 0.19 -0.25 -1.92 0.26 -0.21 -2.24 2.52 0.00 0.13
C -2.65 1.33 -0.51 -2.67 1.37 -0.56 0.71 1.10 -0.98 0.04
C -1.97 2.66 -0.44 -2.12 2.65 -0.47 -13.44 -2.02 -3.82 1.08
C -0.81 2.76 -0.05 -0.81 2.81 -0.05 7.33 5.15 1.88 0.13
C -0.20 4.18 -0.02 -0.19 4.19 0.03 -0.66 -1.00 3.49 0.08
O 0.58 4.41 1.21 0.58 4.39 1.20 -1.67 -0.69 0.47 0.00
C -0.10 1.69 0.32 -0.06 1.69 0.30 3.28 -1.56 0.52 0.06
H 2.33 -2.20 -1.34 2.34 -2.28 -1.29 0.48 -2.73 0.79 0.13
H 3.38 -3.53 -0.56 3.36 -3.52 -0.58 1.71 -0.15 1.10 -0.03
H 2.52 -3.93 -2.10 2.54 -3.85 -2.11 0.55 0.96 1.20 0.04
H 1.73 -2.73 1.42 1.76 -2.73 1.36 1.27 0.60 0.21 0.01
H 0.38 -3.84 1.53 0.38 -3.85 1.53 0.49 0.98 -0.68 0.00
H -1.04 -2.28 0.06 -1.01 -2.34 0.07 0.87 0.00 0.19 0.01
H 1.22 -0.48 1.03 1.22 -0.47 1.01 0.79 0.10 0.41 0.00
H -2.41 -0.74 -0.29 -2.36 -0.73 -0.27 0.36 -0.67 0.01 0.01
H -3.71 1.30 -0.91 -3.69 1.24 -0.88 1.43 -0.08 0.72 0.03
H -2.76 3.49 -0.76 -2.72 3.51 -0.73 2.31 -1.29 0.80 0.05
H 0.41 4.35 -0.82 0.51 4.33 -0.79 1.89 0.29 -1.84 0.06
H -0.97 4.92 -0.03 -0.97 4.94 -0.07 -0.80 0.32 -0.21 0.01
H -0.06 4.24 1.97 0.00 4.24 1.96 1.39 0.38 -1.70 0.05
H 0.98 1.80 0.54 0.96 1.82 0.64 -0.69 0.04 0.29 0.02

Sum of the work: 2.59 eV. Energy above the relaxed shape: 2.48 eV